**Electron affinities of radicals, calculated (isolated molecules, 298.15 K, machine-learned potential, ±0.6 kcal/mol)**

radical: anion | electron affinity (kcal/mol)
- CC(=O)c1cc(C(=O)O)cc(C[NH])n1: CC(=O)c1cc(C(=O)O)cc(C[NH-])n1 | 36.2
- [CH2]C(=O)Oc1cc(C2CC2)cc(C2CC2)n1: [CH2-]C(=O)Oc1cc(C2CC2)cc(C2CC2)n1 | 52.8
- [CH2]C(=O)c1cc(C(=O)O)cc(CN)n1: [CH2-]C(=O)c1cc(C(=O)O)cc(CN)n1 | 54.1
- [CH2]C(=O)Oc1cc(N(C)C)nc(C(C)(C)C)c1: [CH2-]C(=O)Oc1cc(N(C)C)nc(C(C)(C)C)c1 | 54.7
- [CH2]C(=O)c1cc(OC(C)=O)cc(C(C)=O)n1: [CH2-]C(=O)c1cc(OC(C)=O)cc(C(C)=O)n1 | 55.8
- [CH2]C(=O)Oc1cc(S)cc(C(C)(C)C)n1: [CH2-]C(=O)Oc1cc(S)cc(C(C)(C)C)n1 | 56.0
- [CH2]C(=O)c1cc(OC(C)=O)cc(C(F)(F)F)n1: [CH2-]C(=O)c1cc(OC(C)=O)cc(C(F)(F)F)n1 | 56.2
- [CH2]S(=O)(=O)c1cc(N(C)C)cc(OC(C)=O)n1: [CH2-]S(=O)(=O)c1cc(N(C)C)cc(OC(C)=O)n1 | 56.3
- [CH2]C(=O)Oc1cc(C(C)C)cc(C=O)n1: [CH2-]C(=O)Oc1cc(C(C)C)cc(C=O)n1 | 58.5
- [CH2]C(=O)Oc1cc(N(C)C)cc(S(C)(=O)=O)n1: [CH2-]C(=O)Oc1cc(N(C)C)cc(S(C)(=O)=O)n1 | 59.0
- CC(=O)Oc1cc(F)cc(C[O])n1: CC(=O)Oc1cc(F)cc(C[O-])n1 | 59.2
- [CH2]C(=O)Oc1cc(F)cc(CO)n1: [CH2-]C(=O)Oc1cc(F)cc(CO)n1 | 60.9
- [CH2]C(=O)Nc1cc([N+](=O)[O-])cc(C(N)=O)n1: [CH2-]C(=O)Nc1cc([N+](=O)[O-])cc(C(N)=O)n1 | 61.3
- [CH2]C(=O)Oc1cc(C(C)=O)nc(C(C)=O)c1: [CH2-]C(=O)Oc1cc(C(C)=O)nc(C(C)=O)c1 | 62.3
- [CH2]S(=O)(=O)c1cc(C(C)=O)cc(Br)n1: [CH2-]S(=O)(=O)c1cc(C(C)=O)cc(Br)n1 | 64.8
- [CH2]C(=O)Oc1cc(C(C)=O)nc(C(F)(F)F)c1: [CH2-]C(=O)Oc1cc(C(C)=O)nc(C(F)(F)F)c1 | 66.3
- [CH2]C(=O)c1cc(Br)nc(S(C)(=O)=O)c1: [CH2-]C(=O)c1cc(Br)nc(S(C)(=O)=O)c1 | 67.4
- CC(=O)Oc1cc([S])cc(C(C)(C)C)n1: CC(=O)Oc1cc([S-])cc(C(C)(C)C)n1 | 71.7
- CC(=O)Nc1cc([N+](=O)[O-])cc(C([NH])=O)n1: CC(=O)Nc1cc([N+](=O)[O-])cc(C([NH-])=O)n1 | 81.4
- CC(=O)[N]c1cc([N+](=O)[O-])cc(C(N)=O)n1: CC(=O)[N-]c1cc([N+](=O)[O-])cc(C(N)=O)n1 | 84.4
- CC(=O)c1cc(C([O])=O)cc(CN)n1: CC(=O)c1cc(C(=O)[O-])cc(CN)n1 | 94.4